# Enthalpies of homolysis, computed (isolated molecules, 298.15 K, machine-learned potential, ±0.5 kcal/mol)

## CC(C)(C)C1CCC(C=O)CC1

bond	radicals formed	enthalpy of homolysis (kcal/mol)
C-C	methyl radical ([CH3]) + C[C](C)C1CCC(C=O)CC1	85.6
C-C	tert-butyl radical (C[C](C)C) + O=CC1CC[CH]CC1	83.3
C-C	CC(C)(C)C1CC[CH]CC1 + formyl radical ([CH]=O)	83.0
C-H	[CH2]C(C)(C)C1CCC(C=O)CC1 + hydrogen atom ([H])	101.8
C-H	CC(C)(C)[C]1CCC(C=O)CC1 + hydrogen atom ([H])	97.5
C-H	CC(C)(C)C1[CH]CC(C=O)CC1 + hydrogen atom ([H])	98.4
C-H	CC(C)(C)C1C[CH]C(C=O)CC1 + hydrogen atom ([H])	99.1
C-H	CC(C)(C)C1CC[C](C=O)CC1 + hydrogen atom ([H])	86.6
C-H	CC(C)(C)C1CCC([C]=O)CC1 + hydrogen atom ([H])	89.1

## N#Cc1ccccc1Cl

bond	radicals formed	enthalpy of homolysis (kcal/mol)
C-C	[C]#N + Clc1[c]cccc1	133.2
C-Cl	N#Cc1[c]cccc1 + chlorine atom ([Cl])	96.5
C-H	N#Cc1[c]cccc1Cl + hydrogen atom ([H])	114.6
C-H	N#Cc1c[c]ccc1Cl + hydrogen atom ([H])	114.1
C-H	N#Cc1cc[c]cc1Cl + hydrogen atom ([H])	113.3
C-H	N#Cc1ccc[c]c1Cl + hydrogen atom ([H])	115.0

## CC(C)(C)c1cc(Cl)c[nH]1

bond	radicals formed	enthalpy of homolysis (kcal/mol)
C-C	methyl radical ([CH3]) + C[C](C)c1cc(Cl)c[nH]1	74.4
C-C	tert-butyl radical (C[C](C)C) + Clc1c[c][nH]c1	107.8
C-Cl	CC(C)(C)c1c[c]c[nH]1 + chlorine atom ([Cl])	101.6
C-H	[CH2]C(C)(C)c1cc(Cl)c[nH]1 + hydrogen atom ([H])	101.9
C-H	CC(C)(C)c1[c]c(Cl)c[nH]1 + hydrogen atom ([H])	120.5
C-H	CC(C)(C)c1cc(Cl)[c][nH]1 + hydrogen atom ([H])	121.3
N-H	CC(C)(C)C1=CC(Cl)=C[N]1 + hydrogen atom ([H])	89.9

## C[N+]([O-])=Cc1ccco1

bond	radicals formed	enthalpy of homolysis (kcal/mol)
C-C	[CH]=[N+](C)[O-] + [c]1ccco1	133.2
C-H	[CH2][N+]([O-])=Cc1ccco1 + hydrogen atom ([H])	90.6
C-H	C[N+]([O-])=[C]c1ccco1 + hydrogen atom ([H])	114.0
C-H	C[N+]([O-])=Cc1[c]cco1 + hydrogen atom ([H])	120.6
C-H	C[N+]([O-])=Cc1c[c]co1 + hydrogen atom ([H])	119.8
C-H	C[N+]([O-])=Cc1cc[c]o1 + hydrogen atom ([H])	119.7

## CSC1CCC(C(C)(C)C)CC1C(F)(F)F

bond	radicals formed	enthalpy of homolysis (kcal/mol)
C-S	methyl radical ([CH3]) + CC(C)(C)C1CCC([S])C(C(F)(F)F)C1	73.6
C-S	C[S] + CC(C)(C)C1CC[CH]C(C(F)(F)F)C1	70.5
C-C	CSC1CC[CH]CC1C(F)(F)F + tert-butyl radical (C[C](C)C)	83.8
C-C	CSC1CCC([C](C)C)CC1C(F)(F)F + methyl radical ([CH3])	86.2
C-C	CSC1[CH]CC(C(C)(C)C)CC1 + F[C](F)F	97.5
C-F	CSC1CCC(C(C)(C)C)CC1[C](F)F + fluorine atom ([F])	126.3
C-H	[CH2]SC1CCC(C(C)(C)C)CC1C(F)(F)F + hydrogen atom ([H])	94.3
C-H	CS[C]1CCC(C(C)(C)C)CC1C(F)(F)F + hydrogen atom ([H])	92.4
C-H	CSC1[CH]CC(C(C)(C)C)CC1C(F)(F)F + hydrogen atom ([H])	97.9
C-H	CSC1C[CH]C(C(C)(C)C)CC1C(F)(F)F + hydrogen atom ([H])	98.5
C-H	CSC1CC[C](C(C)(C)C)CC1C(F)(F)F + hydrogen atom ([H])	97.5
C-H	[CH2]C(C)(C)C1CCC(SC)C(C(F)(F)F)C1 + hydrogen atom ([H])	102.1
C-H	CSC1CCC(C(C)(C)C)[CH]C1C(F)(F)F + hydrogen atom ([H])	99.6
C-H	CSC1CCC(C(C)(C)C)C[C]1C(F)(F)F + hydrogen atom ([H])	96.8

## O=C1CC(c2ccncc2)C(=O)N1

bond	radicals formed	enthalpy of homolysis (kcal/mol)
C-C	O=C1[CH]CC(=O)N1 + [c]1ccncc1	94.9
C-H	O=C1[CH]C(c2ccncc2)C(=O)N1 + hydrogen atom ([H])	95.0
C-H	O=C1C[C](c2ccncc2)C(=O)N1 + hydrogen atom ([H])	81.9
C-H	O=C1CC(c2[c]cncc2)C(=O)N1 + hydrogen atom ([H])	112.3
C-H	O=C1CC(c2c[c]ncc2)C(=O)N1 + hydrogen atom ([H])	107.6
N-H	O=C1CC(c2ccncc2)C(=O)[N]1 + hydrogen atom ([H])	122.7

## N#CCC(=O)OP(=O)(O)O

bond	radicals formed	enthalpy of homolysis (kcal/mol)
C-C	[C]#N + [CH2]C(=O)OP(=O)(O)O	110.8
C-C	[CH2]C#N + O=[C]OP(=O)(O)O	83.5
C-O	N#CC[C]=O + [O]P(=O)(O)O	100.4
O-P	N#CCC([O])=O + O=[P](O)O	110.8
O-P	N#CCC(=O)O[P](=O)O + hydroxyl radical ([OH])	123.9
C-H	N#C[CH]C(=O)OP(=O)(O)O + hydrogen atom ([H])	91.3
O-H	N#CCC(=O)OP([O])(=O)O + hydrogen atom ([H])	117.4

## CSC1CCCC1OC(C)=O

bond	radicals formed	enthalpy of homolysis (kcal/mol)
C-S	methyl radical ([CH3]) + CC(=O)OC1CCCC1[S]	75.1
C-S	C[S] + CC(=O)OC1[CH]CCC1	72.1
C-O	CSC1[CH]CCC1 + CC([O])=O	88.5
C-O	CSC1CCCC1[O] + acetyl radical (C[C]=O)	100.1
C-C	CSC1CCCC1O[C]=O + methyl radical ([CH3])	93.8
C-H	[CH2]SC1CCCC1OC(C)=O + hydrogen atom ([H])	94.5
C-H	CS[C]1CCCC1OC(C)=O + hydrogen atom ([H])	90.8
C-H	CSC1[CH]CCC1OC(C)=O + hydrogen atom ([H])	95.6
C-H	CSC1C[CH]CC1OC(C)=O + hydrogen atom ([H])	97.0
C-H	CSC1CC[CH]C1OC(C)=O + hydrogen atom ([H])	97.7
C-H	CSC1CCC[C]1OC(C)=O + hydrogen atom ([H])	97.2
C-H	[CH2]C(=O)OC1CCCC1SC + hydrogen atom ([H])	98.0